**Proton affinities (computed, gas phase, 298.15 K, from a machine-learned potential, ±0.02 eV)**

**C=C(C)CC(N)=S**

ion formed	atom	proton affinity (eV)
C=C(C)CC(N)=[SH+]	S	9.305

**CS(=O)(=O)c1ccc([N+](=O)[O-])s1**

ion formed	atom	proton affinity (eV)
CS(=O)(=[OH+])c1ccc([N+](=O)[O-])s1	O	8.087

**O=S(=O)(Cc1ccccc1)NCC1CC1**

ion formed	atom	proton affinity (eV)
O=S(=[OH+])(Cc1ccccc1)NCC1CC1	O	8.695